Calculated conformers (gas phase, atoms numbered as in the SMILES, hydrogens last, ±0.004 eV)

CC(=O)N[C@H]1CCC[C@@H]1C

conformer	shape	energy above the lowest (eV)
1	C1-C2-N4-C5 178°; C2-N4-C5-C6 140°	0.000
2	C1-C2-N4-C5 -177°; C2-N4-C5-C6 91°	0.015
3	C1-C2-N4-C5 -178°; C2-N4-C5-C6 -57°	0.037
4	C1-C2-N4-C5 -9°; C2-N4-C5-C6 140°	0.094
5	C1-C2-N4-C5 -11°; C2-N4-C5-C6 165°	0.149

CN(C)Cc1nnsn1

conformer	shape	energy above the lowest (eV)
1	C1-N2-C4-C5 -64°; N2-C4-C5-N6 -88°	0.000
2	C1-N2-C4-C5 -170°; N2-C4-C5-N6 -97°	0.030

CN(c1cnn[nH]1)[C@]1(O)CCCO1

conformer	shape	energy above the lowest (eV)
1	C1-N2-C3-C4 2°; C1-N2-C8-O9 58°; N2-C8-O9-H19 63°	0.000
2	C1-N2-C3-C4 7°; C1-N2-C8-O9 -163°; N2-C8-O9-H19 66°; hydrogen bond N7-H···O9 2.14 Å	0.020
3	C1-N2-C3-C4 2°; C1-N2-C8-O9 66°; N2-C8-O9-H19 67°; hydrogen bond N7-H···O13 2.11 Å	0.049

C[Si](C)(C)[C@H]1CCCCc2c(S(C)(=O)=O)cc3ccccc3c21

conformer	shape	energy above the lowest (eV)
1	C1-Si2-C5-C6 -65°; C10-C11-S12-C13 73°	0.000
2	C1-Si2-C5-C6 50°; C10-C11-S12-C13 -72°	0.031
3	C1-Si2-C5-C6 -82°; C10-C11-S12-C13 -66°	0.050
4	C1-Si2-C5-C6 -148°; C10-C11-S12-C13 -66°	0.068